Conformers, calculated (isolated molecules, atoms numbered as in the SMILES, hydrogens last, ±0.4 kJ/mol):

CS(=O)(=O)/C=C/C=C/C=C/c1ccc(F)cc1

conformer,shape,energy above the lowest (kJ/mol)
1,C1-S2-C5-C6 112°; C5-C6-C7-C8 180°; C7-C8-C9-C10 179°; C9-C10-C11-C12 0°,0.0
2,C1-S2-C5-C6 114°; C5-C6-C7-C8 -26°; C7-C8-C9-C10 178°; C9-C10-C11-C12 -6°,12.6

CS(=O)(=O)/C=C/C=C/C=C\c1ccc(F)cc1

conformer,shape,energy above the lowest (kJ/mol)
1,C1-S2-C5-C6 111°; C5-C6-C7-C8 180°; C7-C8-C9-C10 -176°; C9-C10-C11-C12 -142°,0.0
2,C1-S2-C5-C6 -111°; C5-C6-C7-C8 -179°; C7-C8-C9-C10 -174°; C9-C10-C11-C12 38°,0.5

CS(=O)(=O)/C=C/C=C/C=C\c1ccc(N)cc1

conformer,shape,energy above the lowest (kJ/mol)
1,C1-S2-C5-C6 111°; C5-C6-C7-C8 180°; C7-C8-C9-C10 -176°; C9-C10-C11-C12 -144°; C13-C14-N15-H29 158°,0.0
2,C1-S2-C5-C6 112°; C5-C6-C7-C8 -179°; C7-C8-C9-C10 175°; C9-C10-C11-C12 -37°; C13-C14-N15-H29 27°,0.3
3,C1-S2-C5-C6 -110°; C5-C6-C7-C8 -178°; C7-C8-C9-C10 -174°; C9-C10-C11-C12 36°; C13-C14-N15-H29 -158°,0.4
4,C1-S2-C5-C6 114°; C5-C6-C7-C8 -21°; C7-C8-C9-C10 173°; C9-C10-C11-C12 -38°; C13-C14-N15-H29 157°,11.4
5,C1-S2-C5-C6 -113°; C5-C6-C7-C8 177°; C7-C8-C9-C10 34°; C9-C10-C11-C12 -145°; C13-C14-N15-H29 -157°,16.3

CS(=O)(=O)/C=C/C=C\C=C/c1ccc(N)cc1

conformer,shape,energy above the lowest (kJ/mol)
1,C1-S2-C5-C6 -111°; C5-C6-C7-C8 -180°; C7-C8-C9-C10 -172°; C9-C10-C11-C12 37°; C13-C14-N15-H29 25°,0.0
2,C1-S2-C5-C6 113°; C5-C6-C7-C8 -178°; C7-C8-C9-C10 -174°; C9-C10-C11-C12 -143°; C13-C14-N15-H29 157°,0.3
3,C1-S2-C5-C6 111°; C5-C6-C7-C8 170°; C7-C8-C9-C10 -48°; C9-C10-C11-C12 141°; C13-C14-N15-H29 28°,2.4
4,C1-S2-C5-C6 118°; C5-C6-C7-C8 -160°; C7-C8-C9-C10 46°; C9-C10-C11-C12 -131°; C13-C14-N15-H29 162°,2.6

CS(=O)(=O)/C=C/C=C/C=C\c1ccco1

conformer,shape,energy above the lowest (kJ/mol)
1,C1-S2-C5-C6 -112°; C5-C6-C7-C8 180°; C7-C8-C9-C10 -180°; C9-C10-C11-C12 179°,0.0
2,C1-S2-C5-C6 -115°; C5-C6-C7-C8 179°; C7-C8-C9-C10 -174°; C9-C10-C11-C12 24°,6.2

CS(=O)(=O)/C=C/C=C\C=C/c1ccncc1

conformer,shape,energy above the lowest (kJ/mol)
1,C1-S2-C5-C6 -112°; C5-C6-C7-C8 180°; C7-C8-C9-C10 172°; C9-C10-C11-C12 142°,0.0
2,C1-S2-C5-C6 -113°; C5-C6-C7-C8 180°; C7-C8-C9-C10 -174°; C9-C10-C11-C12 41°,0.1
3,C1-S2-C5-C6 -115°; C5-C6-C7-C8 -169°; C7-C8-C9-C10 47°; C9-C10-C11-C12 -137°,1.3